## Conformers, computed (gas phase, atoms numbered as in the SMILES, hydrogens last, ±0.4 kJ/mol)

### N#CCC/N=C/CC(=O)O

conformer: shape | relative energy (kJ/mol)
1: C2-C3-C4-N5 65°; C3-C4-N5-C6 -113°; N5-C6-C7-C8 128°; C6-C7-C8-O9 7°; C7-C8-O10-H18 -179° | 0.0
2: C2-C3-C4-N5 65°; C3-C4-N5-C6 -105°; N5-C6-C7-C8 10°; C6-C7-C8-O9 170°; C7-C8-O10-H18 4°; hydrogen bond O10-H···N5 1.75 Å | 0.1
3: C2-C3-C4-N5 -64°; C3-C4-N5-C6 121°; N5-C6-C7-C8 143°; C6-C7-C8-O9 24°; C7-C8-O10-H18 -178° | 3.8
4: C2-C3-C4-N5 -65°; C3-C4-N5-C6 112°; N5-C6-C7-C8 -122°; C6-C7-C8-O9 137°; C7-C8-O10-H18 -179° | 3.9

### N#CCC/N=C\CC(=O)O

1: C2-C3-C4-N5 69°; C3-C4-N5-C6 -108°; N5-C6-C7-C8 -177°; C6-C7-C8-O9 2°; C7-C8-O10-H18 180° | 0.0
2: C2-C3-C4-N5 -69°; C3-C4-N5-C6 108°; N5-C6-C7-C8 168°; C6-C7-C8-O9 2°; C7-C8-O10-H18 -180° | 0.1
3: C2-C3-C4-N5 -180°; C3-C4-N5-C6 -180°; N5-C6-C7-C8 -180°; C6-C7-C8-O9 -2°; C7-C8-O10-H18 180° | 2.3
4: C2-C3-C4-N5 -68°; C3-C4-N5-C6 103°; N5-C6-C7-C8 -146°; C6-C7-C8-O9 -86°; C7-C8-O10-H18 -3°; hydrogen bond O10-H···N1 1.95 Å | 3.7

### N#CCC/N=C/[N+](=O)[O-]

1: C2-C3-C4-N5 -67°; C3-C4-N5-C6 112°; N5-C6-N7-O8 5° | 0.0
2: C2-C3-C4-N5 180°; C3-C4-N5-C6 -179°; N5-C6-N7-O8 0° | 6.8